**Geometry (computed, gas phase, Å, at the energy minimum)**

C=CC(=C)CO/C=C/C(N)=O, C8H11NO2:

22
C=CC(=C)CO/C=C/C(N)=O
C -0.7616 -2.8877 -1.5647
C -1.8879 -2.2154 -1.2988
C -1.9661 -0.9186 -0.6296
C -3.1480 -0.3293 -0.4131
C -0.6693 -0.2969 -0.2087
O -0.9120 0.9427 0.4327
C 0.1689 1.6102 0.8570
C 1.4550 1.2500 0.7474
C 2.4747 2.1691 1.2972
N 3.7629 1.7465 1.1378
O 2.2118 3.2316 1.8327
H 0.2151 -2.5100 -1.2955
H -0.7936 -3.8436 -2.0651
H -2.8387 -2.6435 -1.5934
H -3.2204 0.6272 0.0792
H -4.0597 -0.8129 -0.7342
H -0.0286 -0.1350 -1.0816
H -0.1373 -0.9628 0.4783
H -0.0899 2.5437 1.3361
H 1.7686 0.3322 0.2736
H 4.4840 2.2862 1.5795
H 3.9722 0.8163 0.8332

Rotational constants (GHz): 2.533, 0.431, 0.369

COC(=O)[C@@](O)(c1nscc1OC(F)(F)F)N(C)C, C9H11F3N2O4S:

30
COC(=O)[C@@](O)(c1nscc1OC(F)(F)F)N(C)C
C -2.1984 1.9943 -1.7337
O -1.6490 0.8505 -1.0613
C -0.3289 0.7766 -1.0928
O 0.3988 1.5814 -1.6195
C 0.2174 -0.4697 -0.3651
O 1.6173 -0.3059 -0.2676
C -0.3492 -0.4682 1.0468
N -1.1855 -1.3865 1.4773
S -1.6141 -1.0713 3.0310
C -0.7088 0.3541 3.1791
C -0.0583 0.5529 1.9950
O 0.7103 1.6517 1.6588
C 1.8039 1.8821 2.4213
F 2.5667 0.8088 2.5613
F 2.4984 2.8372 1.8379
F 1.4729 2.2947 3.6503
N -0.1775 -1.6463 -1.0974
C 0.0962 -1.5299 -2.5245
C 0.4611 -2.8577 -0.5840
H -3.2711 1.9125 -1.6099
H -1.9265 1.9737 -2.7857
H -1.8215 2.9077 -1.2817
H 1.8404 0.4627 -0.8107
H -0.6871 0.9660 4.0642
H 1.1600 -1.3761 -2.7427
H -0.2231 -2.4519 -3.0049
H -0.4760 -0.7139 -2.9637
H 0.2640 -2.9660 0.4765
H 0.0252 -3.7104 -1.1006
H 1.5424 -2.8530 -0.7538

Rotational constants (GHz): 0.443, 0.292, 0.247

OB(O)CC(=S)Oc1ccccc1, C8H9BO3S:

22
OB(O)CC(=S)Oc1ccccc1
O 3.8425 -1.1141 2.3095
B 2.8566 -0.2038 2.0912
O 2.2333 0.3790 3.1412
C 2.5408 0.1506 0.5708
C 1.1192 0.4991 0.2937
S 0.3039 1.7423 0.9789
O 0.5872 -0.3584 -0.5884
C -0.7603 -0.2148 -0.9375
C -1.7171 -0.8787 -0.1908
C -3.0480 -0.7843 -0.5802
C -3.3988 -0.0376 -1.7004
C -2.4169 0.6147 -2.4385
C -1.0820 0.5281 -2.0588
H 4.0110 -1.2326 3.2471
H 1.5706 1.0200 2.8478
H 2.8637 -0.6566 -0.0829
H 3.1475 1.0327 0.3483
H -1.4201 -1.4481 0.6777
H -3.8093 -1.2933 -0.0071
H -4.4347 0.0342 -1.9980
H -2.6873 1.1926 -3.3104
H -0.3018 1.0289 -2.6131

Rotational constants (GHz): 1.745, 0.340, 0.334

C[Si](C)(C)c1cccc(Cc2ccco2)c1, C14H18OSi:

34
C[Si](C)(C)c1cccc(Cc2ccco2)c1
C -1.7921 1.2666 2.8822
Si -0.1708 1.6646 2.0439
C 0.2443 3.4702 2.2731
C 1.1806 0.5971 2.7688
C -0.3128 1.2790 0.2152
C -0.0108 2.2175 -0.7781
C -0.0973 1.8874 -2.1271
C -0.4850 0.6082 -2.5077
C -0.7962 -0.3490 -1.5441
C -1.1748 -1.7496 -1.9432
C 0.0078 -2.6562 -1.9359
C 1.3245 -2.4731 -1.6654
C 1.9516 -3.7523 -1.8341
C 0.9670 -4.6078 -2.1934
O -0.2292 -3.9591 -2.2613
C -0.7059 0.0000 -0.1989
H -1.7219 1.4217 3.9601
H -2.0753 0.2263 2.7149
H -2.5976 1.8953 2.5012
H 0.3186 3.7083 3.3353
H 1.1986 3.7258 1.8104
H -0.5237 4.1137 1.8420
H 2.1478 0.8453 2.3295
H 0.9897 -0.4591 2.5723
H 1.2561 0.7288 3.8493
H 0.2932 3.2189 -0.5005
H 0.1380 2.6257 -2.8812
H -0.5473 0.3494 -3.5570
H -1.9292 -2.1439 -1.2587
H -1.6220 -1.7496 -2.9395
H 1.7851 -1.5434 -1.3823
H 2.9910 -3.9956 -1.7058
H 0.9457 -5.6556 -2.4261
H -0.9479 -0.7558 0.5423

Rotational constants (GHz): 0.854, 0.242, 0.217

CNCOC(=O)[C@@H]1NC[C@@H]([P@](CO)COC)C[C@@H]1C(C)(C)C, C15H31N2O4P:

53
CNCOC(=O)[C@@H]1NC[C@@H]([P@](CO)COC)C[C@@H]1C(C)(C)C
C 1.5007 -5.1911 -1.0380
N 0.4176 -4.6681 -1.8546
C 0.7477 -3.5409 -2.6362
O 1.2265 -2.3791 -1.8779
C 0.2742 -1.7253 -1.1924
O -0.8835 -2.0802 -1.1699
C 0.8505 -0.5426 -0.4260
N 0.5765 -0.6319 1.0077
C -0.8205 -0.4734 1.4144
C -1.3495 0.8701 0.9264
P -0.7420 2.4120 1.7965
C 0.7913 1.9086 2.7389
O 0.9555 2.7607 3.8644
C -1.8902 2.4317 3.2421
O -1.6533 1.3658 4.1519
C -2.5722 1.3934 5.2263
C -1.1220 0.9931 -0.5864
C 0.3581 0.8275 -0.9291
C 0.7228 1.1874 -2.3922
C -0.1568 0.4816 -3.4262
C 0.5521 2.6992 -2.5703
C 2.1899 0.8516 -2.6696
H 1.1655 -6.0944 -0.5349
H 2.3357 -5.4572 -1.6853
H 1.8669 -4.4859 -0.2856
H -0.4130 -4.4843 -1.3118
H 1.5886 -3.7644 -3.2868
H -0.1171 -3.2210 -3.2103
H 1.9314 -0.5930 -0.5411
H 0.9510 -1.4959 1.3772
H -1.4642 -1.2636 1.0132
H -0.8568 -0.5233 2.5024
H -2.4288 0.8879 1.1069
H 1.6602 2.0448 2.0996
H 0.7549 0.8635 3.0355
H 0.3284 2.4442 4.5205
H -2.9168 2.3880 2.8579
H -1.7742 3.3918 3.7571
H -2.5102 2.3405 5.7705
H -3.5967 1.2629 4.8674
H -2.3166 0.5755 5.8940
H -1.4802 1.9645 -0.9265
H -1.7063 0.2235 -1.0934
H 0.9191 1.5377 -0.3065
H -1.2104 0.7211 -3.2871
H -0.0483 -0.6017 -3.3961
H 0.1297 0.8094 -4.4268
H -0.4821 3.0141 -2.4392
H 0.8615 2.9908 -3.5748
H 1.1653 3.2475 -1.8536
H 2.3686 -0.2229 -2.6779
H 2.8415 1.3047 -1.9195
H 2.4803 1.2450 -3.6446

Rotational constants (GHz): 0.379, 0.149, 0.123